Distorted molecules, calculated positions (Å) and forces (kJ/mol/Å, ±0.9). Atoms in the order of the SMILES, hydrogens last

# C=C[C@@H](CCO)O/C=C/C#CC

Energy above the relaxed shape: 380.4 kJ/mol

{"atoms": ["C", "C", "C", "C", "C", "O", "O", "C", "C", "C", "C", "C", "H", "H", "H", "H", "H", "H", "H", "H", "H", "H", "H", "H", "H", "H"],
 "positions": [[0.128, -0.496, 2.895], [-1.063, -0.415, 2.235], [-1.42, 0.195, 1.092], [-2.434, 1.442, 1.264], [-2.979, 2.034, 0.055], [-1.862, 2.835, -0.665], [-0.246, 0.638, 0.339], [0.384, -0.132, -0.322], [1.569, 0.172, -0.916], [2.387, -0.854, -1.57], [3.089, -1.606, -2.331], [3.87, -2.584, -2.937], [0.525, -0.89, 3.761], [1.017, 0.035, 2.299], [-1.798, -0.897, 2.78], [-1.83, -0.537, 0.412], [-3.211, 1.077, 1.704], [-1.887, 2.177, 1.918], [-3.256, 1.23, -0.655], [-3.678, 2.678, 0.23], [-1.083, 2.327, -0.614], [0.038, -1.218, -0.405], [1.92, 1.14, -0.818], [4.148, -2.246, -4.1], [4.905, -2.583, -2.571], [3.443, -3.497, -3.007]],
 "forces": [[162.7, 329.3, -526.9], [360.8, -252.8, 679.0], [-118.8, 345.0, -550.2], [612.7, 59.4, -64.2], [674.3, -248.7, -416.0], [-329.3, 16.2, 78.7], [-526.3, 680.3, 518.4], [516.0, -757.9, -502.7], [-28.4, -272.3, -39.2], [177.4, -168.9, -278.7], [-422.8, 439.8, 442.7], [396.7, 253.7, -409.6], [-45.8, -119.5, 181.5], [-176.3, -107.2, 129.0], [-199.1, -82.8, 64.2], [-83.9, -26.9, -28.8], [-439.8, -228.9, 340.1], [-72.0, -58.6, -59.5], [-32.9, 54.4, 33.1], [-402.0, 359.8, 82.8], [116.1, -100.9, 19.2], [26.3, 127.1, 10.6], [85.4, 166.1, 6.1], [-102.2, -79.7, 245.2], [-37.2, -45.1, 44.2], [-111.7, -280.9, 0.9]]}

# COC(CB(O)O)(NC(C)=O)OC

Energy above the relaxed shape: 70.7 kJ/mol

{"atoms": ["C", "O", "C", "C", "B", "O", "O", "N", "C", "C", "O", "O", "C", "H", "H", "H", "H", "H", "H", "H", "H", "H", "H", "H", "H", "H", "H"],
 "positions": [[1.839, 0.009, -1.729], [0.45, -0.141, -1.528], [0.067, -0.205, -0.176], [-1.488, -0.391, -0.18], [-1.963, -1.699, -0.883], [-2.979, -2.383, -0.391], [-1.384, -2.144, -2.075], [0.495, 0.894, 0.561], [0.07, 2.227, 0.423], [0.757, 3.251, 1.238], [-0.831, 2.547, -0.382], [0.757, -1.314, 0.414], [0.281, -1.839, 1.593], [2.454, -0.837, -1.392], [2.209, 0.988, -1.302], [1.955, 0.076, -2.85], [-1.816, -0.373, 0.834], [-1.827, 0.455, -0.622], [-3.226, -3.122, -0.939], [-0.579, -1.622, -2.307], [1.347, 0.809, 1.125], [1.707, 2.952, 1.708], [0.085, 3.546, 2.104], [0.929, 4.147, 0.666], [-0.692, -2.268, 1.53], [0.154, -0.995, 2.366], [1.025, -2.482, 1.989]],
 "forces": [[90.1, 102.9, -149.1], [15.3, -34.2, 59.3], [-134.8, -193.1, -29.4], [257.9, -190.1, 113.1], [175.0, 37.7, -227.1], [-127.2, -58.6, 95.0], [33.9, 55.4, 64.2], [96.0, 325.6, 170.1], [-179.3, -98.1, -249.9], [0.9, 52.4, 214.4], [164.0, -61.0, 166.1], [43.5, 30.1, -183.1], [-61.8, 252.2, 204.5], [-42.1, 25.9, 19.5], [-31.3, -105.2, -30.5], [-6.9, -0.8, 118.3], [-26.4, 7.8, 76.6], [-126.9, 241.7, -145.3], [-4.0, -27.9, -21.3], [-98.0, -39.0, 41.4], [-68.0, -34.9, -53.8], [-30.7, -15.1, -32.3], [59.0, -35.0, -100.6], [-6.4, 14.0, -31.0], [-56.3, -75.2, -28.7], [20.1, -95.4, -73.7], [44.7, -82.3, 13.3]]}

# CS(=O)(=O)CC(=N)C(=O)O

Energy above the relaxed shape: 654.7 kJ/mol

{"atoms": ["C", "S", "O", "O", "C", "C", "N", "C", "O", "O", "H", "H", "H", "H", "H", "H", "H"],
 "positions": [[-0.982, -1.75, 0.588], [-0.251, -0.62, 1.616], [-1.282, 0.423, 2.007], [0.437, -1.436, 2.541], [0.911, 0.221, 0.718], [0.475, 1.065, -0.588], [-0.416, 1.965, -0.353], [0.788, 0.68, -1.786], [1.531, -0.397, -2.069], [0.285, 1.423, -2.702], [-1.513, -1.025, -0.364], [-1.658, -2.271, 1.066], [-0.264, -2.39, 0.099], [1.45, 0.886, 1.352], [1.721, -0.666, 0.193], [-0.729, 2.108, 0.415], [-0.166, 1.95, -2.426]],
 "forces": [[99.1, 426.5, -680.2], [-350.5, 269.4, 150.7], [251.1, -261.3, -67.3], [72.2, -14.3, 162.7], [383.5, -164.7, -542.7], [-348.4, 104.3, 1263.5], [502.1, -179.2, -1388.0], [557.7, -708.2, -802.4], [-341.6, 495.9, 139.8], [1408.6, -1638.3, -1120.2], [121.1, -230.0, 270.0], [-348.7, -231.8, 241.9], [33.0, -5.0, 7.7], [37.3, 21.7, 70.8], [-216.0, 247.8, 188.1], [-415.8, 166.0, 1212.8], [-1444.6, 1701.5, 893.1]]}

# C[S@@](=O)[C@@H]1CC[C@@H]1C(F)F

Energy above the relaxed shape: 86.9 kJ/mol

{"atoms": ["C", "S", "O", "C", "C", "C", "C", "C", "F", "F", "H", "H", "H", "H", "H", "H", "H", "H", "H", "H"],
 "positions": [[-0.896, -2.527, -0.07], [-0.783, -1.218, 1.083], [0.543, -1.291, 1.753], [-0.584, -0.082, -0.31], [0.74, -0.175, -1.095], [0.775, 1.369, -1.138], [-0.288, 1.414, -0.015], [0.309, 1.715, 1.332], [-0.654, 1.613, 2.289], [0.734, 3.01, 1.336], [-0.947, -3.539, 0.751], [-0.017, -2.769, -0.559], [-1.812, -2.656, -0.532], [-1.472, -0.187, -0.934], [1.523, -0.586, -0.459], [0.717, -0.707, -2.042], [0.383, 1.765, -2.072], [1.724, 1.85, -0.918], [-1.125, 2.095, -0.157], [1.138, 1.075, 1.621]],
 "forces": [[-15.8, -447.7, 499.7], [19.3, 89.2, -33.0], [-23.1, -18.0, -14.1], [0.5, 75.3, 31.2], [2.1, -2.0, 0.6], [-0.9, 1.0, -0.9], [0.4, 5.1, -10.9], [-4.7, 0.2, -3.7], [0.0, -1.0, -0.2], [0.8, 0.5, 1.1], [13.9, 251.4, -205.7], [154.9, 12.8, -141.2], [-153.3, 32.4, -128.4], [-0.2, -0.3, 3.0], [0.6, 0.1, -0.6], [-0.2, 0.3, 0.8], [1.0, -0.5, 1.9], [1.6, 0.3, -0.6], [0.5, 1.9, 0.0], [2.4, -1.3, 1.1]]}

# C[S@@](=O)[C@H]1CC[C@@H](C(=O)O)CC1

Energy above the relaxed shape: 56.2 kJ/mol

{"atoms": ["C", "S", "O", "C", "C", "C", "C", "C", "O", "O", "C", "C", "H", "H", "H", "H", "H", "H", "H", "H", "H", "H", "H", "H", "H", "H"],
 "positions": [[0.265, 0.217, 3.038], [-0.35, 1.714, 2.257], [0.751, 2.708, 2.347], [-0.393, 1.157, 0.526], [0.972, 0.767, -0.02], [0.862, 0.527, -1.523], [-0.182, -0.555, -1.838], [0.3, -1.918, -1.397], [-0.274, -2.672, -0.652], [1.487, -2.234, -1.958], [-1.537, -0.22, -1.217], [-1.399, -0.036, 0.342], [0.309, 0.438, 4.102], [1.262, 0.0, 2.667], [-0.418, -0.611, 2.86], [-0.711, 2.08, 0.027], [1.696, 1.552, 0.2], [1.319, -0.148, 0.469], [0.549, 1.452, -2.013], [1.827, 0.247, -1.94], [-0.284, -0.624, -2.924], [1.707, -3.12, -1.643], [-1.931, 0.662, -1.728], [-2.237, -1.037, -1.384], [-2.407, 0.384, 0.667], [-1.151, -0.843, 0.796]],
 "forces": [[-3.0, -0.1, 1.0], [5.8, 2.7, -2.8], [1.3, 3.8, 3.5], [2.3, -113.7, 44.2], [8.0, 10.0, 3.0], [0.1, -1.4, 1.1], [-4.2, -1.3, -9.7], [0.9, -0.9, -1.8], [1.8, 1.8, -0.6], [-2.5, -0.4, 1.2], [31.4, -77.0, 83.0], [-287.5, 790.9, -415.7], [0.0, -0.6, -0.7], [2.4, -0.6, -1.4], [1.1, 0.7, 2.4], [-28.1, -29.1, -6.8], [2.7, -0.3, -2.1], [0.6, 1.6, -1.0], [-0.1, 0.2, -0.6], [-0.2, 0.5, 0.4], [2.1, 0.0, -2.0], [0.4, 0.5, 0.1], [2.0, 7.3, 39.9], [-0.2, -2.9, -14.9], [104.2, -91.8, 1.6], [158.4, -500.0, 278.9]]}

# CC(=O)OCC(=N)c1ccc(Cl)cc1

Energy above the relaxed shape: 518.6 kJ/mol

{"atoms": ["C", "C", "O", "O", "C", "C", "N", "C", "C", "C", "C", "Cl", "C", "C", "H", "H", "H", "H", "H", "H", "H", "H", "H", "H"],
 "positions": [[-2.537, -0.1, -3.943], [-1.428, 0.388, -3.103], [-0.781, 1.486, -3.381], [-1.353, -0.126, -1.881], [-0.417, 0.141, -1.043], [-0.338, -0.551, 0.247], [-1.136, -1.569, 0.45], [0.454, -0.169, 1.364], [1.45, 0.732, 1.351], [2.338, 1.039, 2.29], [2.274, 0.494, 3.458], [3.415, 0.653, 4.648], [1.419, -0.693, 3.442], [0.718, -1.126, 2.449], [-3.367, -0.152, -3.552], [-2.24, -1.217, -4.206], [-2.446, 0.4, -4.907], [-0.558, 1.422, -0.774], [0.62, 0.067, -1.519], [-1.687, -1.672, -0.308], [1.411, 1.449, 0.304], [3.042, 1.995, 2.072], [1.42, -1.358, 4.427], [-0.111, -1.85, 2.538]],
 "forces": [[950.7, -281.4, -517.1], [188.0, 662.3, -22.5], [-198.6, -489.3, 85.3], [-405.7, -355.1, -253.9], [566.1, 689.6, 222.6], [-371.5, -266.0, -6.4], [272.6, 139.9, 284.3], [299.9, -243.5, 154.6], [-234.0, 377.4, -730.2], [385.9, 639.0, -187.0], [-143.2, -472.8, 159.8], [85.6, 54.8, 142.0], [293.0, -51.5, 672.9], [-554.6, 57.0, -325.0], [-809.1, -2.9, 393.4], [-65.3, 183.6, 49.3], [-47.9, 18.8, 35.9], [79.9, -316.4, -52.3], [-112.3, 34.4, 42.7], [-221.5, -75.3, -315.5], [49.4, -174.3, 297.0], [-141.8, -245.9, 59.7], [17.7, 149.3, -200.6], [117.2, -31.3, 10.9]]}